## Reaction enthalpies from bond strengths, calculated (gas phase, 298.15 K, bond dissociation enthalpies in kJ/mol, from a machine-learned potential, ±1.8 kJ/mol)

NC(Br)C(=O)O + F (hydrogen fluoride) -> NC(F)C(=O)O + Br (hydrogen bromide): ΔH 19.7 kJ/mol
  broken: C-Br in NC(Br)C(=O)O 218.8, F-H in F (hydrogen fluoride) 570.3
  formed: C-F in NC(F)C(=O)O 404.7, Br-H in Br (hydrogen bromide) 364.7